# Calculated bonds broken and formed (isolated molecules, 298.15 K, bond dissociation enthalpies in kcal/mol, ±0.5 kcal/mol)

CN(C)CC(=O)OCO + [H][H] (hydrogen) → CN(C)C (trimethylamine) + O=COCO
Broken: C-C in CN(C)CC(=O)OCO 84.2, H-H in [H][H] (hydrogen) 104.1
Formed: C-H in CN(C)C (trimethylamine) 92.4, C-H in O=COCO 99.7
ΔH = 188.3 - 192.1 = -3.8 kcal/mol